# Calculated enthalpies of isomers of C11H10N2S (isolated molecules, 298.15 K, from a machine-learned potential, ±0.01 eV)

isomer: enthalpy above the lowest of these (eV)
c1csc([C@H]2N[C@H]2c2ccncc2)c1: 0.000
c1csc([C@H]2N[C@@H]2c2ccncc2)c1: 0.020